**Conformers (calculated, gas phase, atoms numbered as in the SMILES, hydrogens last, machine-learned potential, ±0.4 kJ/mol)**

**C=C[C@@H](N/C=C/OC(C)=O)c1cccs1**

conformer,shape,relative energy (kJ/mol)
1,C1-C2-C3-N4 -131°; C2-C3-N4-C5 -172°; C3-N4-C5-C6 12°; C5-C6-O7-C8 -178°; C6-O7-C8-C9 -178°,0.0
2,C1-C2-C3-N4 -14°; C2-C3-N4-C5 -165°; C3-N4-C5-C6 -14°; C5-C6-O7-C8 -176°; C6-O7-C8-C9 179°,1.9
3,C1-C2-C3-N4 -121°; C2-C3-N4-C5 -170°; C3-N4-C5-C6 9°; C5-C6-O7-C8 -177°; C6-O7-C8-C9 -178°,2.7
4,C1-C2-C3-N4 120°; C2-C3-N4-C5 -173°; C3-N4-C5-C6 135°; C5-C6-O7-C8 179°; C6-O7-C8-C9 -178°,4.8
5,C1-C2-C3-N4 12°; C2-C3-N4-C5 -172°; C3-N4-C5-C6 9°; C5-C6-O7-C8 -179°; C6-O7-C8-C9 -179°,6.4

**C=C[C@@H](N/C=C\OC(C)=O)c1cccs1**

conformer,shape,relative energy (kJ/mol)
1,C1-C2-C3-N4 120°; C2-C3-N4-C5 -175°; C3-N4-C5-C6 145°; C5-C6-O7-C8 -177°; C6-O7-C8-C9 -180°,0.0
2,C1-C2-C3-N4 -131°; C2-C3-N4-C5 -174°; C3-N4-C5-C6 -145°; C5-C6-O7-C8 180°; C6-O7-C8-C9 -178°,1.3
3,C1-C2-C3-N4 120°; C2-C3-N4-C5 -173°; C3-N4-C5-C6 146°; C5-C6-O7-C8 -175°; C6-O7-C8-C9 -178°,2.6
4,C1-C2-C3-N4 -3°; C2-C3-N4-C5 73°; C3-N4-C5-C6 -148°; C5-C6-O7-C8 177°; C6-O7-C8-C9 180°,2.9
5,C1-C2-C3-N4 -10°; C2-C3-N4-C5 -178°; C3-N4-C5-C6 145°; C5-C6-O7-C8 -179°; C6-O7-C8-C9 -180°,5.7

**CCc1ccc2cccc(C#N)c2c1**

conformer,shape,relative energy (kJ/mol)
1,C1-C2-C3-C4 75°,0.0
2,C1-C2-C3-C4 80°,0.1

**O=C(O)c1cc2ccccc2o1**

conformer,shape,relative energy (kJ/mol)
1,O1-C2-O3-H13 0°; O1-C2-C4-C5 0°,0.0
2,O1-C2-O3-H13 0°; O1-C2-C4-C5 179°,0.2
3,O1-C2-O3-H13 180°; O1-C2-C4-C5 0°,6.3
4,O1-C2-O3-H13 -178°; O1-C2-C4-C5 -175°,23.8

18
O=C(O)c1cc2ccccc2o1 conformer 1, 0.0 kJ/mol
O 0.79 -2.87 2.66
C -0.03 -2.03 2.41
O -1.14 -1.83 3.14
C 0.07 -1.13 1.26
C 1.05 -1.06 0.32
C 0.66 -0.00 -0.57
C 1.19 0.58 -1.72
C 0.49 1.61 -2.32
C -0.72 2.07 -1.79
C -1.27 1.51 -0.65
C -0.56 0.48 -0.07
O -0.92 -0.20 1.05
H -1.10 -2.47 3.85
H 1.92 -1.69 0.29
H 2.13 0.23 -2.14
H 0.89 2.08 -3.21
H -1.24 2.88 -2.28
H -2.21 1.86 -0.23

18
O=C(O)c1cc2ccccc2o1 conformer 2, 0.2 kJ/mol
O -2.53 -2.32 1.88
C -1.34 -2.26 1.72
O -0.47 -3.14 2.24
C -0.65 -1.24 0.93
C 0.67 -1.05 0.67
C 0.74 0.12 -0.16
C 1.76 0.85 -0.77
C 1.42 1.97 -1.51
C 0.07 2.36 -1.66
C -0.96 1.64 -1.07
C -0.59 0.53 -0.32
O -1.44 -0.29 0.34
H -0.99 -3.77 2.75
H 1.47 -1.67 1.03
H 2.80 0.56 -0.66
H 2.19 2.55 -1.99
H -0.16 3.23 -2.25
H -1.99 1.93 -1.17

18
O=C(O)c1cc2ccccc2o1 conformer 3, 6.3 kJ/mol
O -3.47 -1.72 1.36
C -2.84 -1.55 0.36
O -3.24 -2.01 -0.84
C -1.55 -0.82 0.35
C -0.86 -0.23 1.35
C 0.31 0.32 0.74
C 1.42 1.05 1.20
C 2.39 1.42 0.27
C 2.26 1.08 -1.09
C 1.17 0.37 -1.56
C 0.22 0.01 -0.62
O -0.92 -0.70 -0.87
H -2.60 -1.77 -1.51
H -1.17 -0.21 2.38
H 1.52 1.31 2.24
H 3.25 1.97 0.60
H 3.03 1.39 -1.78
H 1.06 0.11 -2.60

18
O=C(O)c1cc2ccccc2o1 conformer 4, 23.8 kJ/mol
O -0.78 -0.56 -3.86
C -1.41 -0.59 -2.85
O -2.73 -0.86 -2.86
C -0.83 -0.34 -1.51
C -1.35 -0.40 -0.26
C -0.28 -0.05 0.63
C -0.13 0.08 2.02
C 1.10 0.46 2.51
C 2.19 0.71 1.65
C 2.06 0.58 0.27
C 0.82 0.20 -0.20
O 0.48 0.03 -1.50
H -3.09 -0.81 -1.97
H -2.35 -0.67 0.02
H -0.96 -0.11 2.69
H 1.24 0.57 3.57
H 3.14 1.00 2.07
H 2.89 0.77 -0.40

**NS(=O)(=O)c1cc(CCCc2cc(C(F)(F)F)ccn2)cs1**

conformer,shape,relative energy (kJ/mol)
1,H23-N1-S2-O3 50°; N1-S2-C5-C6 99°; C6-C7-C8-C9 53°; C7-C8-C9-C10 59°; C8-C9-C10-C11 -79°,0.0
2,H23-N1-S2-O3 38°; N1-S2-C5-C6 -141°; C6-C7-C8-C9 53°; C7-C8-C9-C10 59°; C8-C9-C10-C11 -79°,2.8
3,H23-N1-S2-O3 -178°; N1-S2-C5-C6 99°; C6-C7-C8-C9 53°; C7-C8-C9-C10 58°; C8-C9-C10-C11 -79°,5.1
4,H23-N1-S2-O3 -121°; N1-S2-C5-C6 102°; C6-C7-C8-C9 53°; C7-C8-C9-C10 58°; C8-C9-C10-C11 -79°,6.2
5,H23-N1-S2-O3 8°; N1-S2-C5-C6 101°; C6-C7-C8-C9 -57°; C7-C8-C9-C10 -56°; C8-C9-C10-C11 -58°,10.0

**CNC(=O)NBr**

conformer,shape,relative energy (kJ/mol)
1,C1-N2-C3-O4 6°; N2-C3-N5-Br6 -32°,0.0
2,C1-N2-C3-O4 10°; N2-C3-N5-Br6 -166°,11.3
3,C1-N2-C3-O4 -160°; N2-C3-N5-Br6 59°,14.6
4,C1-N2-C3-O4 164°; N2-C3-N5-Br6 -164°,17.8

11
CNC(=O)NBr conformer 1, 0.0 kJ/mol
C 0.11 1.60 -0.56
N 0.36 0.34 0.11
C -0.53 -0.67 0.01
O -1.53 -0.64 -0.69
N -0.32 -1.78 0.85
Br 1.43 -2.27 1.29
H -0.55 2.24 0.02
H -0.36 1.40 -1.52
H 1.06 2.11 -0.72
H 1.10 0.27 0.78
H -0.78 -2.59 0.43

11
CNC(=O)NBr conformer 2, 11.3 kJ/mol
C 0.98 1.40 -0.19
N 0.25 0.34 0.47
C -0.38 -0.59 -0.32
O -0.22 -0.68 -1.52
N -1.25 -1.41 0.43
Br -1.82 -2.94 -0.45
H 1.70 0.97 -0.87
H 0.32 2.06 -0.76
H 1.50 1.98 0.57
H -0.22 0.57 1.33
H -0.86 -1.69 1.32

11
CNC(=O)NBr conformer 3, 14.6 kJ/mol
C 1.43 -0.10 -0.03
N 0.20 -0.85 -0.17
C -1.04 -0.43 0.17
O -1.98 -1.18 0.37
N -1.19 0.96 0.39
Br -0.75 2.05 -1.08
H 1.29 0.70 0.70
H 1.75 0.34 -0.97
H 2.21 -0.76 0.34
H 0.26 -1.85 -0.27
H -2.18 1.11 0.55

11
CNC(=O)NBr conformer 4, 17.8 kJ/mol
C -1.37 0.01 0.48
N 0.01 -0.10 0.93
C 1.10 0.10 0.13
O 2.22 0.27 0.55
N 0.77 0.13 -1.24
Br 2.21 -0.07 -2.39
H -1.55 0.94 -0.06
H -2.01 -0.01 1.36
H -1.65 -0.83 -0.15
H 0.21 0.07 1.90
H 0.04 -0.51 -1.52